Reaction enthalpies from bond strengths (calculated, gas phase, 298.15 K, bond dissociation enthalpies in kJ/mol, ±2 kJ/mol)

C=C(O)CCOC + CCl → CCOC + C=C(O)CCl
Broken: C-C in C=C(O)CCOC 320, C-Cl in CCl 350
Formed: C-C in CCOC 365, C-Cl in C=C(O)CCl 297
ΔH = 670 - 662 = 8 kJ/mol